# Computed tautomeric equilibria (gas phase, 298.15 K, machine-learned potential, ±1.4 kJ/mol)

| tautomer A | tautomer B | ΔH (A to B) (kJ/mol) | ΔG (A to B) (kJ/mol) | B at equilibrium (%) |
| --- | --- | --- | --- | --- |
| COCCC(N)=O | COCCC(=N)O | 52.7 | 53.5 | <1 |
| COCCC(N)=O | COCC=C(N)O | 89.7 | 91.7 | <1 |